**Reaction energies (calculated, isolated molecules, 298.15 K, from a machine-learned potential, ±4 kJ/mol)**

reaction: type | heat of reaction (kJ/mol) | Gibbs energy of reaction (kJ/mol)
CN(C)c1nc(N)cc(S(C)(=O)=O)n1 + chlorine (ClCl) ⇌ CN(C)c1nc(N)c(Cl)c(S(C)(=O)=O)n1 + hydrogen chloride (Cl): chlorination of the aromatic ring | -102.9 | -103.5